Calculated acidities (gas phase, 298.15 K, ±2 kJ/mol):

**N=C(CC(=O)O)OCc1ccc(C(F)(F)F)cc1**

ion formed	atom	deprotonation enthalpy (kJ/mol)
N=C(CC(=O)[O-])OCc1ccc(C(F)(F)F)cc1	O	1383
N=C([CH-]C(=O)O)OCc1ccc(C(F)(F)F)cc1	C	1414

**OCN1CCC(Cl)C1O**

ion formed	atom	deprotonation enthalpy (kJ/mol)
[O-]C1C(Cl)CCN1CO	O	1460
[O-]CN1CCC(Cl)C1O	O	1473

**CCCS(=O)(=O)NCSC**

ion formed	atom	deprotonation enthalpy (kJ/mol)
CCCS(=O)(=O)[N-]CSC	N	1425
CC[CH-]S(=O)(=O)NCSC	C	1524

**CS(=O)(=O)CCC(=O)O**

ion formed	atom	deprotonation enthalpy (kJ/mol)
CS(=O)(=O)CCC(=O)[O-]	O	1382
CS(=O)(=O)C[CH-]C(=O)O	C	1451
[CH2-]S(=O)(=O)CCC(=O)O	C	1468
CS(=O)(=O)[CH-]CC(=O)O	C	1472

**COC(=O)c1ccccc1S(C)(=O)=O**

ion formed	atom	deprotonation enthalpy (kJ/mol)
[CH2-]S(=O)(=O)c1ccccc1C(=O)OC	C	1508

**N#CC(C=O)NC(=O)c1ccccc1**

ion formed	atom	deprotonation enthalpy (kJ/mol)
N#C[C-](C=O)NC(=O)c1ccccc1	C	1354
N#CC(C=O)[N-]C(=O)c1ccccc1	N	1383

**C=C(C)C1CC1c1ccc(N)cc1**

ion formed	atom	deprotonation enthalpy (kJ/mol)
C=C(C)C1CC1c1ccc([NH-])cc1	N	1528